Geometry (calculated, isolated molecules, Å, at the energy minimum)

13
C3H7NOS
H -1.2988 -0.8150 -0.4952
C 0.2394 -0.7364 1.0088
H 0.2245 -1.5316 -1.0071
H -0.1463 1.1816 1.5530
C -0.2141 -0.7081 -0.4390
H 0.1249 1.8586 -3.0468
H -0.3297 0.1224 2.7714
C 0.1652 0.5775 -1.1354
S -0.3938 0.6448 -2.8324
H 0.0114 -1.7205 1.4164
O 0.7845 1.4737 -0.6224
N -0.4932 0.2597 1.7838
H 1.3258 -0.6069 1.0448

Structure: NCCC(=O)S

22
C9H11NO
H 0.8052 3.7074 0.6748
H 0.7452 -4.5883 -0.4311
H 1.9722 -0.5133 -0.0384
O -1.7262 0.8814 0.2834
C 0.4949 -3.5453 -0.2985
H 1.1671 1.3609 1.1868
H 2.5376 -2.8886 -0.3360
C -1.1606 -1.8203 -0.0164
H -2.1876 -1.4976 0.0732
H -0.9126 4.4257 -0.6983
H -0.6766 3.0492 1.3674
C -0.1530 -0.8545 0.0382
H -1.6222 -3.9013 -0.2245
H 1.1652 1.5753 -0.5578
C 1.1808 -1.2478 -0.0756
C 0.5355 1.6224 0.3333
C -0.5503 0.5747 0.2189
C -0.8384 -3.1586 -0.1828
C 1.5031 -2.5901 -0.2447
N -0.6894 3.4409 -0.7414
H -1.5671 2.9439 -0.8203
C -0.0231 3.0240 0.4897

Structure: NCCC(=O)c1ccccc1

12
C3H7NO
H 1.9644 1.2917 1.1820
C 1.1549 1.0432 0.4732
O 0.6712 1.9079 -0.2194
H -0.5777 -1.7545 -0.5435
H 1.6247 -0.9876 0.2102
H -0.0781 -0.3843 -1.5321
C -0.3934 -0.6812 -0.5265
H -1.5233 0.9796 -0.2396
H 0.4404 -0.6733 1.4628
H -2.4022 -0.3286 -0.6320
N -1.6149 -0.0155 -0.0815
C 0.7342 -0.3974 0.4465

Structure: NCCC=O

22
C9H8F3NO
C 1.0024 0.9164 1.1225
O 0.5800 -1.5617 2.3166
H 1.8969 2.8492 0.9229
C 0.4694 2.4735 -0.6421
C -0.6278 0.3249 -0.5408
C -0.4828 -3.2684 -0.2138
H -1.9555 -1.8830 0.3828
H 1.4815 4.1943 -1.0241
H -1.3277 -0.3709 -0.9789
F -0.1590 -2.6335 -1.3490
N 0.6184 3.7197 -1.2230
H 0.3450 3.7903 -2.1874
C 0.0886 -0.0127 0.6097
C -0.0633 -1.2996 1.3195
C 1.1910 2.1389 0.5126
C -1.0665 -2.3345 0.8161
H -1.0047 1.7963 -2.0511
F 0.6173 -3.8775 0.2253
F -1.3674 -4.2205 -0.5378
H -1.3522 -2.9426 1.6703
H 1.5590 0.6513 2.0098
C -0.4427 1.5500 -1.1600

Structure: Nc1ccc(C(=O)CC(F)(F)F)cc1